Enthalpies of homolysis, calculated (isolated molecules, 298.15 K, some bonds left out, from a machine-learned potential, ±0.5 kcal/mol):

CSc1cnnc(CNC2CCC3CCCC3CCO2)n1:

{"bond": "C-S", "radicals_formed": "[CH3] + [S]c1cnnc(CNC2CCC3CCCC3CCO2)n1", "enthalpy_of_homolysis_kcal_per_mol": 81.2}
{"bond": "C-S", "radicals_formed": "C[S] + [c]1cnnc(CNC2CCC3CCCC3CCO2)n1", "enthalpy_of_homolysis_kcal_per_mol": 85.8}
{"bond": "C-C", "radicals_formed": "CSc1cnn[c]n1 + [CH2]NC1CCC2CCCC2CCO1", "enthalpy_of_homolysis_kcal_per_mol": 99.8}
{"bond": "C-N", "radicals_formed": "[CH2]c1nncc(SC)n1 + [NH]C1CCC2CCCC2CCO1", "enthalpy_of_homolysis_kcal_per_mol": 77.8}
{"bond": "C-N", "radicals_formed": "CSc1cnnc(C[NH])n1 + [CH]1CCC2CCCC2CCO1", "enthalpy_of_homolysis_kcal_per_mol": 87.2}
{"bond": "C-H", "radicals_formed": "[CH2]Sc1cnnc(CNC2CCC3CCCC3CCO2)n1 + [H]", "enthalpy_of_homolysis_kcal_per_mol": 98.6}
{"bond": "C-H", "radicals_formed": "CSc1[c]nnc(CNC2CCC3CCCC3CCO2)n1 + [H]", "enthalpy_of_homolysis_kcal_per_mol": 111.9}
{"bond": "C-H", "radicals_formed": "CSc1cnnc([CH]NC2CCC3CCCC3CCO2)n1 + [H]", "enthalpy_of_homolysis_kcal_per_mol": 82.3}
{"bond": "N-H", "radicals_formed": "CSc1cnnc(C[N]C2CCC3CCCC3CCO2)n1 + [H]", "enthalpy_of_homolysis_kcal_per_mol": 101.7}
{"bond": "C-H", "radicals_formed": "CSc1cnnc(CN[C]2CCC3CCCC3CCO2)n1 + [H]", "enthalpy_of_homolysis_kcal_per_mol": 95.0}
{"bond": "C-H", "radicals_formed": "CSc1cnnc(CNC2[CH]CC3CCCC3CCO2)n1 + [H]", "enthalpy_of_homolysis_kcal_per_mol": 100.8}
{"bond": "C-H", "radicals_formed": "CSc1cnnc(CNC2C[CH]C3CCCC3CCO2)n1 + [H]", "enthalpy_of_homolysis_kcal_per_mol": 101.2}
{"bond": "C-H", "radicals_formed": "CSc1cnnc(CNC2CC[C]3CCCC3CCO2)n1 + [H]", "enthalpy_of_homolysis_kcal_per_mol": 94.5}
{"bond": "C-H", "radicals_formed": "CSc1cnnc(CNC2CCC3[CH]CCC3CCO2)n1 + [H]", "enthalpy_of_homolysis_kcal_per_mol": 101.7}
{"bond": "C-H", "radicals_formed": "CSc1cnnc(CNC2CCC3C[CH]CC3CCO2)n1 + [H]", "enthalpy_of_homolysis_kcal_per_mol": 101.8}
{"bond": "C-H", "radicals_formed": "CSc1cnnc(CNC2CCC3CC[CH]C3CCO2)n1 + [H]", "enthalpy_of_homolysis_kcal_per_mol": 99.7}
{"bond": "C-H", "radicals_formed": "CSc1cnnc(CNC2CCC3CCC[C]3CCO2)n1 + [H]", "enthalpy_of_homolysis_kcal_per_mol": 97.0}
{"bond": "C-H", "radicals_formed": "CSc1cnnc(CNC2CCC3CCCC3[CH]CO2)n1 + [H]", "enthalpy_of_homolysis_kcal_per_mol": 100.7}
{"bond": "C-H", "radicals_formed": "CSc1cnnc(CNC2CCC3CCCC3C[CH]O2)n1 + [H]", "enthalpy_of_homolysis_kcal_per_mol": 98.5}

CSc1cnncc1O:

{"bond": "C-S", "radicals_formed": "[CH3] + Oc1cnncc1[S]", "enthalpy_of_homolysis_kcal_per_mol": 66.3}
{"bond": "C-S", "radicals_formed": "C[S] + Oc1[c]cnnc1", "enthalpy_of_homolysis_kcal_per_mol": 87.8}
{"bond": "C-O", "radicals_formed": "CSc1[c]cnnc1 + [OH]", "enthalpy_of_homolysis_kcal_per_mol": 111.8}
{"bond": "C-H", "radicals_formed": "[CH2]Sc1cnncc1O + [H]", "enthalpy_of_homolysis_kcal_per_mol": 96.1}
{"bond": "C-H", "radicals_formed": "CSc1[c]nncc1O + [H]", "enthalpy_of_homolysis_kcal_per_mol": 108.7}
{"bond": "C-H", "radicals_formed": "CSc1cnn[c]c1O + [H]", "enthalpy_of_homolysis_kcal_per_mol": 109.0}
{"bond": "O-H", "radicals_formed": "CSc1cnncc1[O] + [H]", "enthalpy_of_homolysis_kcal_per_mol": 89.0}

CSc1cnnn1C(=O)O:

{"bond": "C-S", "radicals_formed": "[CH3] + O=C(O)n1nncc1[S]", "enthalpy_of_homolysis_kcal_per_mol": 70.6}
{"bond": "C-S", "radicals_formed": "C[S] + O=C(O)n1[c]cnn1", "enthalpy_of_homolysis_kcal_per_mol": 96.3}
{"bond": "C-N", "radicals_formed": "CSC1=CN=N[N]1 + O=[C]O", "enthalpy_of_homolysis_kcal_per_mol": 84.7}
{"bond": "C-O", "radicals_formed": "CSc1cnnn1[C]=O + [OH]", "enthalpy_of_homolysis_kcal_per_mol": 113.3}
{"bond": "C-H", "radicals_formed": "[CH2]Sc1cnnn1C(=O)O + [H]", "enthalpy_of_homolysis_kcal_per_mol": 96.5}
{"bond": "C-H", "radicals_formed": "CSc1[c]nnn1C(=O)O + [H]", "enthalpy_of_homolysis_kcal_per_mol": 120.5}
{"bond": "O-H", "radicals_formed": "CSc1cnnn1C([O])=O + [H]", "enthalpy_of_homolysis_kcal_per_mol": 109.4}

CSc1cnoc1Cl:

{"bond": "C-S", "radicals_formed": "[CH3] + [S]c1cnoc1Cl", "enthalpy_of_homolysis_kcal_per_mol": 65.7}
{"bond": "C-S", "radicals_formed": "C[S] + Clc1[c]cno1", "enthalpy_of_homolysis_kcal_per_mol": 94.7}
{"bond": "C-Cl", "radicals_formed": "CSc1[c]onc1 + [Cl]", "enthalpy_of_homolysis_kcal_per_mol": 100.3}
{"bond": "C-H", "radicals_formed": "[CH2]Sc1cnoc1Cl + [H]", "enthalpy_of_homolysis_kcal_per_mol": 95.7}
{"bond": "C-H", "radicals_formed": "CSc1[c]noc1Cl + [H]", "enthalpy_of_homolysis_kcal_per_mol": 117.1}

CSc1conc1C:

{"bond": "C-S", "radicals_formed": "[CH3] + Cc1nocc1[S]", "enthalpy_of_homolysis_kcal_per_mol": 65.1}
{"bond": "C-C", "radicals_formed": "CSc1[c]noc1 + [CH3]", "enthalpy_of_homolysis_kcal_per_mol": 111.4}
{"bond": "C-H", "radicals_formed": "[CH2]Sc1conc1C + [H]", "enthalpy_of_homolysis_kcal_per_mol": 94.7}
{"bond": "C-H", "radicals_formed": "CSc1[c]onc1C + [H]", "enthalpy_of_homolysis_kcal_per_mol": 118.6}
{"bond": "C-H", "radicals_formed": "[CH2]c1nocc1SC + [H]", "enthalpy_of_homolysis_kcal_per_mol": 93.3}

CSc1conn1:

{"bond": "C-S", "radicals_formed": "C[S] + [c]1conn1", "enthalpy_of_homolysis_kcal_per_mol": 94.4}
{"bond": "C-H", "radicals_formed": "[CH2]Sc1conn1 + [H]", "enthalpy_of_homolysis_kcal_per_mol": 96.1}

CSc1n[nH]c(C=O)n1:

{"bond": "C-S", "radicals_formed": "[CH3] + O=Cc1nc([S])n[nH]1", "enthalpy_of_homolysis_kcal_per_mol": 72.6}
{"bond": "C-S", "radicals_formed": "C[S] + O=Cc1n[c]n[nH]1", "enthalpy_of_homolysis_kcal_per_mol": 93.6}
{"bond": "C-C", "radicals_formed": "CSc1n[c][nH]n1 + [CH]=O", "enthalpy_of_homolysis_kcal_per_mol": 103.8}
{"bond": "C-H", "radicals_formed": "[CH2]Sc1n[nH]c(C=O)n1 + [H]", "enthalpy_of_homolysis_kcal_per_mol": 95.6}
{"bond": "N-H", "radicals_formed": "CSC1=N[N]C(C=O)=N1 + [H]", "enthalpy_of_homolysis_kcal_per_mol": 99.6}
{"bond": "C-H", "radicals_formed": "CSc1n[nH]c([C]=O)n1 + [H]", "enthalpy_of_homolysis_kcal_per_mol": 94.4}

CSc1nc(C#N)n(C(O)(B(O)O)n2nnc(Cl)n2)n1:

{"bond": "C-S", "radicals_formed": "[CH3] + N#Cc1nc([S])nn1C(O)(B(O)O)n1nnc(Cl)n1", "enthalpy_of_homolysis_kcal_per_mol": 73.6}
{"bond": "C-S", "radicals_formed": "C[S] + N#Cc1n[c]nn1C(O)(B(O)O)n1nnc(Cl)n1", "enthalpy_of_homolysis_kcal_per_mol": 94.3}
{"bond": "C-C", "radicals_formed": "CSc1n[c]n(C(O)(B(O)O)n2nnc(Cl)n2)n1 + [C]#N", "enthalpy_of_homolysis_kcal_per_mol": 131.8}
{"bond": "C-N", "radicals_formed": "CSC1=N[N]C(C#N)=N1 + OB(O)[C](O)n1nnc(Cl)n1", "enthalpy_of_homolysis_kcal_per_mol": 59.3}
{"bond": "C-O", "radicals_formed": "CSc1nc(C#N)n([C](B(O)O)n2nnc(Cl)n2)n1 + [OH]", "enthalpy_of_homolysis_kcal_per_mol": 82.3}
{"bond": "C-B", "radicals_formed": "CSc1nc(C#N)n([C](O)n2nnc(Cl)n2)n1 + O[B]O", "enthalpy_of_homolysis_kcal_per_mol": 98.7}
{"bond": "B-O", "radicals_formed": "CSc1nc(C#N)n(C(O)([B]O)n2nnc(Cl)n2)n1 + [OH]", "enthalpy_of_homolysis_kcal_per_mol": 152.5}
{"bond": "C-N", "radicals_formed": "CSc1nc(C#N)n([C](O)B(O)O)n1 + ClC1=N[N]N=N1", "enthalpy_of_homolysis_kcal_per_mol": 71.3}
{"bond": "C-Cl", "radicals_formed": "CSc1nc(C#N)n(C(O)(B(O)O)n2n[c]nn2)n1 + [Cl]", "enthalpy_of_homolysis_kcal_per_mol": 101.4}
{"bond": "C-H", "radicals_formed": "[CH2]Sc1nc(C#N)n(C(O)(B(O)O)n2nnc(Cl)n2)n1 + [H]", "enthalpy_of_homolysis_kcal_per_mol": 96.0}
{"bond": "O-H", "radicals_formed": "CSc1nc(C#N)n(C([O])(B(O)O)n2nnc(Cl)n2)n1 + [H]", "enthalpy_of_homolysis_kcal_per_mol": 105.8}
{"bond": "O-H", "radicals_formed": "CSc1nc(C#N)n(C(O)(B([O])O)n2nnc(Cl)n2)n1 + [H]", "enthalpy_of_homolysis_kcal_per_mol": 120.1}